## Calculated heats of reaction (gas phase, 298.15 K, from a machine-learned potential, ±0.7 kcal/mol)

| reaction | type | heat of reaction (kcal/mol) |
| --- | --- | --- |
| CC(=O)C1CCN(F)C(=O)C1 + methanol, CO = COC(C)(O)C1CCN(F)C(=O)C1 | addition of methanol to the carbonyl group | -9.2 |
| CC(=O)C1CCN(N)C(=O)C1 + methane, C = ethane, CC + NN1CCC(C=O)CC1=O | exchange of groups with methane | 10.0 |
| CC(=O)C1CCN(O)C(=O)C1 + water, O = CC(O)(O)C1CCN(O)C(=O)C1 | hydration of the carbonyl group | -5.9 |
| CC(=O)C1CCN([N+](=O)[O-])C(=O)C1 + methane, C = ethane, CC + O=CC1CCN([N+](=O)[O-])C(=O)C1 | exchange of groups with methane | 10.2 |
| CC(=O)C1CCNC(=O)C1 + chlorine, ClCl = O=C1CC(C(=O)CCl)CCN1 + hydrogen chloride, Cl | chlorination of a saturated carbon | -24.3 |
| CC(=O)N1CCC(Br)CC1=O + hydrogen chloride, Cl = CC(=O)N1CCC(Cl)CC1=O + hydrogen bromide, Br | exchange of bromine for chlorine | 1.8 |
| CC(=O)N1CCC(C(=O)O)CC1=O + methylamine, CN = CNC(=O)C1CCN(C(C)=O)C(=O)C1 + water, O | condensation of the acid with methylamine | -7.3 |
| CC(=O)N1CCC(C(C)(C)C)CC1=O + methane, C = ethane, CC + CC(C)(C)C1CCN(C=O)C(=O)C1 | exchange of groups with methane | 6.0 |